# Heats of reaction, computed (isolated molecules, 298.15 K, ±0.7 kcal/mol)

reaction,reaction enthalpy (kcal/mol)
CCc1cscc1C#N + ClCl = CCc1c(C#N)csc1Cl + Cl,-25.3
CCc1cscc1C#N + ClCl = CC(Cl)c1cscc1C#N + Cl,-28.0
CCc1cscc1C#N + O[N+](=O)[O-] = CCc1c(C#N)csc1[N+](=O)[O-] + O,-24.4
CCc1cscc1C#N + O[N+](=O)[O-] = CCc1csc([N+](=O)[O-])c1C#N + O,-21.5